Computed reaction energies (isolated molecules, 298.15 K, ±0.8 kcal/mol)

reaction: type, ΔH (kcal/mol)
COC(=O)CC(=O)N(C)CC(F)(F)F + O (water) → CN(CC(F)(F)F)C(=O)CC(=O)O + CO (methanol): hydrolysis of the C(=O)-O bond, 4.1
COC(=O)CC(=O)N(C)CC(F)(F)F + C (methane) → CCC(=O)N(C)CC(F)(F)F + COC=O (methyl formate): exchange of groups with methane, 7.1
CC(=O)OCOC(=O)OCS(C)=O + ClCl (chlorine) → CC(=O)OCOC(=O)OC(Cl)S(C)=O + Cl (hydrogen chloride): chlorination of a saturated carbon, -27.9
CC(=O)OCOC(=O)OCS(C)=O + ClCl (chlorine) → CC(=O)OCOC(=O)OCS(=O)CCl + Cl (hydrogen chloride): chlorination of a saturated carbon, -24.3
C=Cc1ccc(C(C)=O)nc1 + O[N+](=O)[O-] (nitric acid) → C=Cc1cnc(C(C)=O)c([N+](=O)[O-])c1 + O (water): nitration of the aromatic ring with nitric acid, -21.2
C=Cc1ccc(C(C)=O)nc1 + [H][H] (hydrogen) → C=Cc1ccc(C(C)O)nc1: hydrogenation of the C=O bond, -14.1
O=[N+]([O-])CNS(=O)(=O)CCc1ccccc1 + O[N+](=O)[O-] (nitric acid) → O=[N+]([O-])CNS(=O)(=O)CCc1ccccc1[N+](=O)[O-] + O (water): nitration of the aromatic ring with nitric acid, -27.3
O=[N+]([O-])CNS(=O)(=O)CCc1ccccc1 + C (methane) → CCc1ccccc1 (ethylbenzene) + CS(=O)(=O)NC[N+](=O)[O-]: exchange of groups with methane, 3.4
CS(=O)(=O)CC=CC=O + Cl (hydrogen chloride) → CS(=O)(=O)CCC(Cl)C=O: addition of hydrogen chloride to the C=C bond, -11.2
CS(=O)(=O)CC=CC=O + CO (methanol) → COC(O)C=CCS(C)(=O)=O: addition of methanol to the carbonyl group, -9.9